Calculated proton affinities (isolated molecules, 298.15 K, from a machine-learned potential, ±0.02 eV)

**COC(SC)(C(C)=O)C(=O)c1cnc(C=NO)nn1**

{"ion_formed": "COC(SC)(C(C)=O)C(=O)c1cnc(C=NO)n[nH+]1", "atom": "N", "proton_affinity_ev": 9.512}
{"ion_formed": "COC(SC)(C(C)=O)C(=O)c1cnc(C=NO)[nH+]n1", "atom": "N", "proton_affinity_ev": 9.451}
{"ion_formed": "COC(SC)(C(C)=O)C(=O)c1c[nH+]c(C=NO)nn1", "atom": "N", "proton_affinity_ev": 9.131}
{"ion_formed": "COC(SC)(C(C)=O)C(=O)c1cnc(C=[NH+]O)nn1", "atom": "N", "proton_affinity_ev": 9.055}
{"ion_formed": "COC(SC)(C(=O)c1cnc(C=NO)nn1)C(C)=[OH+]", "atom": "O", "proton_affinity_ev": 8.947}
{"ion_formed": "COC(SC)(C(C)=O)C(=[OH+])c1cnc(C=NO)nn1", "atom": "O", "proton_affinity_ev": 8.839}
{"ion_formed": "COC([SH+]C)(C(C)=O)C(=O)c1cnc(C=NO)nn1", "atom": "S", "proton_affinity_ev": 8.816}
{"ion_formed": "C[OH+]C(SC)(C(C)=O)C(=O)c1cnc(C=NO)nn1", "atom": "O", "proton_affinity_ev": 8.677}

**COc1ccc(C(CC=O)CC2CCC2)cc1**

{"ion_formed": "COc1ccc(C(CC=[OH+])CC2CCC2)cc1", "atom": "O", "proton_affinity_ev": 8.797}
{"ion_formed": "C[OH+]c1ccc(C(CC=O)CC2CCC2)cc1", "atom": "O", "proton_affinity_ev": 8.266}

**CN(C)N1CCC(F)CC1=O**

{"ion_formed": "C[NH+](C)N1CCC(F)CC1=O", "atom": "N", "proton_affinity_ev": 9.788}
{"ion_formed": "CN(C)N1CCC(F)CC1=[OH+]", "atom": "O", "proton_affinity_ev": 9.778}

**Nc1ccc(N2CCN=N2)cc1**

{"ion_formed": "[NH3+]c1ccc(N2CCN=N2)cc1", "atom": "N", "proton_affinity_ev": 9.280}

**OC1COO1**

{"ion_formed": "OC1C[OH+]O1", "atom": "O", "proton_affinity_ev": 7.625}
{"ion_formed": "[OH2+]C1COO1", "atom": "O", "proton_affinity_ev": 7.519}

**CC(=O)Oc1cncnc1**

{"ion_formed": "CC(=O)Oc1cnc[nH+]c1", "atom": "N", "proton_affinity_ev": 9.295}
{"ion_formed": "CC(=[OH+])Oc1cncnc1", "atom": "O", "proton_affinity_ev": 8.139}